Computed conformers (gas phase, atoms numbered as in the SMILES, hydrogens last, machine-learned potential, ±0.004 eV):

S[C@@H]1CC[C@@H](Cc2ccccc2)CC1

conformer: shape | energy above the lowest (eV)
1: H15-S1-C2-C3 64°; C4-C5-C6-C7 -173°; C5-C6-C7-C8 -105°; S1 on C2 equatorial; C6 on C5 equatorial | 0.000
2: H15-S1-C2-C3 -57°; C4-C5-C6-C7 -174°; C5-C6-C7-C8 73°; S1 on C2 equatorial; C6 on C5 equatorial | 0.009
3: H15-S1-C2-C3 180°; C4-C5-C6-C7 63°; C5-C6-C7-C8 -90°; S1 on C2 equatorial; C6 on C5 equatorial | 0.036
4: H15-S1-C2-C3 63°; C4-C5-C6-C7 61°; C5-C6-C7-C8 -91°; S1 on C2 axial; C6 on C5 axial | 0.255

Br[C@H]1CC[C@@H](c2ccccc2)C1

1: C4-C5-C6-C7 65° | 0.000
2: C4-C5-C6-C7 53° | 0.038
3: C4-C5-C6-C7 -87° | 0.061
4: C4-C5-C6-C7 170° | 0.079
5: C4-C5-C6-C7 3° | 0.133

C#C[C@H]1CC[C@@H](C(=O)OC)C1

1: C5-C6-C7-O8 16°; C6-C7-O9-C10 -176° | 0.000
2: C5-C6-C7-O8 86°; C6-C7-O9-C10 177° | 0.009
3: C5-C6-C7-O8 -129°; C6-C7-O9-C10 179° | 0.034
4: C5-C6-C7-O8 134°; C6-C7-O9-C10 -179° | 0.036

C#C[C@H]1CC[C@H](C(C)=O)C1

1: C5-C6-C7-C8 86° | 0.000
2: C5-C6-C7-C8 82° | 0.002
3: C5-C6-C7-C8 76° | 0.004
4: C5-C6-C7-C8 158° | 0.005
5: C5-C6-C7-C8 166° | 0.010

C#C[C@H]1CC[C@@H](C(C)=O)C1

1: C5-C6-C7-C8 -169° | 0.000
2: C5-C6-C7-C8 -84° | 0.008
3: C5-C6-C7-C8 -59° | 0.033
4: C5-C6-C7-C8 -59° | 0.034

C#C[C@H]1CC[C@H](C(F)(F)F)C1

1: C5-C6-C7-F8 64° | 0.000
2: C5-C6-C7-F8 177° | 0.005
3: C5-C6-C7-F8 64° | 0.071